# Conformers, computed (gas phase, atoms numbered as in the SMILES, hydrogens last, ±0.1 kcal/mol)

## COc1ccc(CCC2CCC2)cc1

| conformer | shape | energy above the lowest (kcal/mol) |
| --- | --- | --- |
| 1 | C1-O2-C3-C4 -1°; C5-C6-C7-C8 -106°; C6-C7-C8-C9 65°; C7-C8-C9-C10 171° | 0.00 |
| 2 | C1-O2-C3-C4 180°; C5-C6-C7-C8 103°; C6-C7-C8-C9 -62°; C7-C8-C9-C10 -172° | 0.06 |
| 3 | C1-O2-C3-C4 0°; C5-C6-C7-C8 -89°; C6-C7-C8-C9 180°; C7-C8-C9-C10 -67° | 0.36 |
| 4 | C1-O2-C3-C4 0°; C5-C6-C7-C8 -109°; C6-C7-C8-C9 64°; C7-C8-C9-C10 -77° | 0.38 |
| 5 | C1-O2-C3-C4 0°; C5-C6-C7-C8 89°; C6-C7-C8-C9 -180°; C7-C8-C9-C10 -69° | 0.38 |

## COc1ccc(CC[C@@H]2CO2)cc1

| conformer | shape | energy above the lowest (kcal/mol) |
| --- | --- | --- |
| 1 | C1-O2-C3-C4 179°; C5-C6-C7-C8 78°; C6-C7-C8-C9 62°; C7-C8-C9-C10 140° | 0.00 |
| 2 | C1-O2-C3-C4 0°; C5-C6-C7-C8 81°; C6-C7-C8-C9 61°; C7-C8-C9-C10 140° | 0.13 |
| 3 | C1-O2-C3-C4 179°; C5-C6-C7-C8 74°; C6-C7-C8-C9 64°; C7-C8-C9-C10 -92° | 0.35 |
| 4 | C1-O2-C3-C4 0°; C5-C6-C7-C8 92°; C6-C7-C8-C9 -179°; C7-C8-C9-C10 143° | 0.47 |
| 5 | C1-O2-C3-C4 1°; C5-C6-C7-C8 104°; C6-C7-C8-C9 -61°; C7-C8-C9-C10 -90° | 0.87 |

## COc1ccc(CCF)cc1

| conformer | shape | energy above the lowest (kcal/mol) |
| --- | --- | --- |
| 1 | C1-O2-C3-C4 0°; C5-C6-C7-C8 -91°; C6-C7-C8-F9 -180° | 0.00 |
| 2 | C1-O2-C3-C4 0°; C5-C6-C7-C8 91°; C6-C7-C8-F9 -65° | 0.47 |

## COc1ccc(CCS(C)(=O)=O)cc1

| conformer | shape | energy above the lowest (kcal/mol) |
| --- | --- | --- |
| 1 | C1-O2-C3-C4 0°; C5-C6-C7-C8 108°; C6-C7-C8-S9 -66°; C7-C8-S9-C10 83° | 0.00 |
| 2 | C1-O2-C3-C4 -179°; C5-C6-C7-C8 -86°; C6-C7-C8-S9 -179°; C7-C8-S9-C10 -180° | 1.11 |
| 3 | C1-O2-C3-C4 -180°; C5-C6-C7-C8 -90°; C6-C7-C8-S9 -172°; C7-C8-S9-C10 -67° | 1.46 |
| 4 | C1-O2-C3-C4 0°; C5-C6-C7-C8 88°; C6-C7-C8-S9 -177°; C7-C8-S9-C10 -68° | 1.48 |
| 5 | C1-O2-C3-C4 1°; C5-C6-C7-C8 -94°; C6-C7-C8-S9 -175°; C7-C8-S9-C10 -67° | 1.51 |